Effects of one substituent, calculated (gas phase, 298.15 K, ±0.5 kcal/mol):

Bond dissociation enthalpy:

| substituent | molecule | product | bond dissociation enthalpy (kcal/mol) |
| --- | --- | --- | --- |
| methoxycarbonyl | COC(=O)c1cccc(C2CC2)n1 | COC(=O)c1cc[c]c(C2CC2)n1 + [H] | 113.2 |
| ethyl | CCc1cccc(C2CC2)n1 | CCc1cc[c]c(C2CC2)n1 + [H] | 113.3 |
| ethynyl | C#Cc1cccc(C2CC2)n1 | C#Cc1cc[c]c(C2CC2)n1 + [H] | 113.3 |
| phenyl | c1ccc(-c2cccc(C3CC3)n2)cc1 | [c]1ccc(-c2ccccc2)nc1C1CC1 + [H] | 113.4 |
| trifluoromethyl | FC(F)(F)c1cccc(C2CC2)n1 | FC(F)(F)c1cc[c]c(C2CC2)n1 + [H] | 113.5 |
| hydroxy | Oc1cccc(C2CC2)n1 | Oc1cc[c]c(C2CC2)n1 + [H] | 113.8 |
| hydroxymethyl | OCc1cccc(C2CC2)n1 | OCc1cc[c]c(C2CC2)n1 + [H] | 113.8 |
| bromo | Brc1cccc(C2CC2)n1 | Brc1cc[c]c(C2CC2)n1 + [H] | 113.9 |
| methylthio | CSc1cccc(C2CC2)n1 | CSc1cc[c]c(C2CC2)n1 + [H] | 113.9 |
| mercapto | Sc1cccc(C2CC2)n1 | Sc1cc[c]c(C2CC2)n1 + [H] | 113.9 |
| nitro | O=[N+]([O-])c1cccc(C2CC2)n1 | O=[N+]([O-])c1cc[c]c(C2CC2)n1 + [H] | 114.0 |
| dimethylamino | CN(C)c1cccc(C2CC2)n1 | CN(C)c1cc[c]c(C2CC2)n1 + [H] | 114.3 |

Deprotonation enthalpy:

| substituent | molecule | product | deprotonation enthalpy (kcal/mol) |
| --- | --- | --- | --- |
| bromo | OCC(Br)CCl | [O-]CC(Br)CCl | 359.0 |
| 4-methoxyphenyl | COc1ccc(C(CO)CCl)cc1 | COc1ccc(C(C[O-])CCl)cc1 | 363.4 |
| amino | NC(CO)CCl | NC(C[O-])CCl | 365.5 |
| cyclobutyl | OCC(CCl)C1CCC1 | [O-]CC(CCl)C1CCC1 | 367.7 |
| methyl | CC(CO)CCl | CC(C[O-])CCl | 367.8 |
| H | OCCCCl | [O-]CCCCl | 369.1 |